**Calculated tautomeric equilibria (isolated molecules, 298.15 K, from a machine-learned potential, ±0.016 eV)**

tautomer A,tautomer B,ΔH (A to B) (eV),ΔG (A to B) (eV)
CC(=O)NCCC(C)C(F)(F)F,C=C(O)NCCC(C)C(F)(F)F,1.094,1.126
CC(=O)NCCC(C)C(F)(F)F,CC(O)=NCCC(C)C(F)(F)F,0.603,0.585
CC(=O)C1CCCS1,C=C(O)C1CCCS1,0.481,0.518
CC(=O)C1CCCS1,CC(O)=C1CCCS1,0.390,0.386
O=[N+]([O-])CCO,[O-][N+](O)=CCO,0.533,0.532